**Geometry and vibrations (computed, gas phase, Å, at the energy minimum)**

**C[S@@](=O)/C=C/C=C/C=C\F, C7H9FOS**

Frequencies (harmonic, cm-1): 39, 62, 83, 117, 156, 201, 221, 229, 263, 313, 364, 406, 429, 506, 556, 691, 712, 770, 775, 798, 886, 920, 950, 970, 975, 1019, 1024, 1118, 1144, 1162, 1204, 1250, 1298, 1318, 1328, 1329, 1423, 1453, 1472, 1619, 1671, 1700, 3043, 3147, 3151, 3158, 3160, 3170, 3178, 3193, 3237
Zero-point energy: 3.928 eV
Entropy at 298.15 K (vibrations below 60 cm^-1 counted as 60): 444.4 J/(mol K)
Rotational constants (GHz): 3.670, 0.319, 0.304

19
C[S@@](=O)/C=C/C=C/C=C\F
H 2.30 -0.51 -0.41
C 2.83 1.78 -2.20
H -0.01 1.36 0.40
H -2.05 0.18 1.10
S 2.58 1.93 -0.43
F -4.26 -0.81 1.87
H 3.37 2.66 -2.52
C 1.72 0.39 -0.23
H 0.18 -1.76 0.32
H 3.40 0.88 -2.41
H -1.90 -2.93 1.05
C 0.46 0.39 0.23
C -2.35 -1.96 1.20
H -4.21 -2.83 1.86
O 1.59 3.01 -0.22
C -3.61 -1.95 1.65
C -0.30 -0.81 0.49
H 1.85 1.74 -2.68
C -1.58 -0.77 0.93

**C[S@@](=O)\C=C/C=C/C=C/F, C7H9FOS**

Frequencies (harmonic, cm-1): 30, 68, 78, 120, 174, 203, 223, 245, 274, 316, 332, 376, 442, 500, 555, 652, 685, 718, 729, 828, 890, 932, 951, 969, 976, 1025, 1072, 1117, 1152, 1178, 1227, 1258, 1312, 1327, 1329, 1344, 1400, 1454, 1472, 1610, 1668, 1703, 3045, 3131, 3138, 3154, 3160, 3165, 3190, 3212, 3212
Zero-point energy: 3.925 eV
Entropy at 298.15 K (vibrations below 60 cm^-1 counted as 60): 443.3 J/(mol K)
Rotational constants (GHz): 3.446, 0.345, 0.325

19
C[S@@](=O)\C=C/C=C/C=C/F
H -1.48 -1.10 1.81
O 1.64 1.55 -1.19
C -2.04 0.99 1.95
H -1.82 1.99 1.62
H 0.30 -2.04 0.58
S 2.43 0.31 -1.42
C -0.19 0.06 0.62
C 2.09 -0.18 -3.12
C 0.59 -1.07 0.17
F -3.82 1.81 3.22
H 0.08 1.04 0.26
H -3.38 -0.17 3.17
C -1.23 -0.11 1.47
C 1.63 -1.08 -0.68
H 1.02 -0.21 -3.26
H 2.54 0.58 -3.76
H 2.55 -1.15 -3.32
C -3.06 0.79 2.78
H 2.15 -2.01 -0.91

**CN(C)CS(=O)(=O)c1cccnn1, C7H11N3O2S**

Frequencies (harmonic, cm-1): 41, 47, 68, 127, 153, 172, 239, 247, 257, 288, 317, 331, 361, 371, 412, 447, 484, 542, 578, 633, 740, 761, 810, 824, 870, 929, 974, 1019, 1025, 1063, 1074, 1082, 1093, 1127, 1146, 1160, 1173, 1193, 1200, 1229, 1303, 1322, 1346, 1380, 1414, 1445, 1449, 1457, 1482, 1500, 1505, 1516, 1521, 1598, 1611, 2961, 2965, 2997, 3087, 3095, 3129, 3135, 3150, 3198, 3213, 3226
Zero-point energy: 5.121 eV
Entropy at 298.15 K (vibrations below 60 cm^-1 counted as 60): 468.5 J/(mol K)
Rotational constants (GHz): 1.019, 0.602, 0.493

24
CN(C)CS(=O)(=O)c1cccnn1
H 2.66 0.74 -1.23
H 0.47 1.80 -3.03
C -0.88 -0.65 1.07
H -0.94 -0.21 -2.61
C -0.39 -0.22 3.32
C 0.38 1.86 -1.94
H 2.05 -0.91 -1.04
C 1.91 0.03 -1.58
N 0.64 -2.02 2.10
H -0.09 -1.40 -1.59
H 2.08 -0.15 -2.65
C 0.47 -1.32 3.21
H -0.60 2.24 -1.68
O -2.68 -1.38 -0.71
H -0.48 0.32 4.25
N 0.59 0.56 -1.31
S -1.77 -0.31 -0.44
H 1.06 -1.65 4.05
C -1.10 0.14 2.19
H -1.77 0.98 2.15
O -2.25 1.04 -0.32
C -0.45 -0.38 -1.64
N -0.05 -1.68 1.01
H 1.13 2.55 -1.56